# Conformers (computed, isolated molecules, atoms numbered as in the SMILES, hydrogens last, machine-learned potential, ±0.4 kJ/mol)

## C=C(CN)CO/C=C\Cc1ccccc1

| conformer | shape | relative energy (kJ/mol) |
| --- | --- | --- |
| 1 | C1-C2-C3-N4 131°; C2-C3-N4-H20 60°; C1-C2-C5-O6 141°; C2-C5-O6-C7 -66°; C5-O6-C7-C8 159° | 0.0 |
| 2 | C1-C2-C3-N4 121°; C2-C3-N4-H20 -74°; C1-C2-C5-O6 125°; C2-C5-O6-C7 162°; C5-O6-C7-C8 -162° | 2.0 |
| 3 | C1-C2-C3-N4 122°; C2-C3-N4-H20 -73°; C1-C2-C5-O6 125°; C2-C5-O6-C7 163°; C5-O6-C7-C8 170° | 4.2 |
| 4 | C1-C2-C3-N4 118°; C2-C3-N4-H20 -72°; C1-C2-C5-O6 120°; C2-C5-O6-C7 167°; C5-O6-C7-C8 164° | 6.2 |

## c1ccc2c(OC[C@@H]3CCCCO3)ccnc2c1

| conformer | shape | relative energy (kJ/mol) |
| --- | --- | --- |
| 1 | C4-C5-O6-C7 -174°; C5-O6-C7-C8 76°; O6-C7-C8-C9 -172°; C7 on C8 equatorial | 0.0 |
| 2 | C4-C5-O6-C7 -177°; C5-O6-C7-C8 179°; O6-C7-C8-C9 -64°; C7 on C8 axial | 5.8 |
| 3 | C4-C5-O6-C7 -178°; C5-O6-C7-C8 179°; O6-C7-C8-C9 56°; C7 on C8 axial | 8.3 |
| 4 | C4-C5-O6-C7 -178°; C5-O6-C7-C8 79°; O6-C7-C8-C9 -175°; C7 on C8 axial | 13.4 |
| 5 | C4-C5-O6-C7 -179°; C5-O6-C7-C8 180°; O6-C7-C8-C9 -58° | 17.3 |

## C=C[C@H](C[C@H](C=C)[N+](=O)[O-])c1ccncc1

| conformer | shape | relative energy (kJ/mol) |
| --- | --- | --- |
| 1 | C1-C2-C3-C4 -111°; C2-C3-C4-C5 65°; C3-C4-C5-C6 179°; C4-C5-C6-C7 121°; C4-C5-N8-O9 58° | 0.0 |
| 2 | C1-C2-C3-C4 2°; C2-C3-C4-C5 178°; C3-C4-C5-C6 -65°; C4-C5-C6-C7 125°; C4-C5-N8-O9 68° | 1.3 |
| 3 | C1-C2-C3-C4 11°; C2-C3-C4-C5 70°; C3-C4-C5-C6 -179°; C4-C5-C6-C7 123°; C4-C5-N8-O9 58° | 3.0 |
| 4 | C1-C2-C3-C4 -113°; C2-C3-C4-C5 62°; C3-C4-C5-C6 -179°; C4-C5-C6-C7 1°; C4-C5-N8-O9 36° | 4.7 |
| 5 | C1-C2-C3-C4 144°; C2-C3-C4-C5 -71°; C3-C4-C5-C6 -175°; C4-C5-C6-C7 121°; C4-C5-N8-O9 57° | 8.5 |